Computed conformers of N#C[C@H]1[C@H](CN)C[C@]2(O)CCCC[C@H]12 (gas phase, atoms numbered as in the SMILES, hydrogens last, machine-learned potential, ±0.4 kJ/mol):

| conformer | shape | ΔE (kJ/mol) |
| --- | --- | --- |
| 1 | C3-C4-C5-N6 -61°; C4-C5-N6-H19 161°; C7-C8-O9-H23 -76°; C7 on C8 equatorial; O9 on C8 axial; C3 on C14 axial | 0.0 |
| 2 | C3-C4-C5-N6 52°; C4-C5-N6-H19 61°; C7-C8-O9-H23 -72°; C7 on C8 equatorial; O9 on C8 axial; C3 on C14 axial | 2.8 |
| 3 | C3-C4-C5-N6 -56°; C4-C5-N6-H19 -152°; C7-C8-O9-H23 -171°; C7 on C8 equatorial; O9 on C8 axial; C3 on C14 axial | 3.2 |
| 4 | C3-C4-C5-N6 175°; C4-C5-N6-H19 -69°; C7-C8-O9-H23 55°; C7 on C8 equatorial; O9 on C8 axial; C3 on C14 axial | 3.4 |
| 5 | C3-C4-C5-N6 180°; C4-C5-N6-H19 -66°; C7-C8-O9-H23 -63°; C7 on C8 axial; O9 on C8 equatorial; C3 on C14 equatorial | 5.8 |